Bonds broken and formed, calculated (gas phase, 298.15 K, bond dissociation enthalpies in kJ/mol, machine-learned potential, ±2 kJ/mol)

C=CNC(=O)NC#CC + [H][H] → C=CN + CC#CNC=O: ΔH 23.0 kJ/mol
  broken: N-C in C=CNC(=O)NC#CC 361.8, H-H in [H][H] 435.4
  formed: N-H in C=CN 370.8, C-H in CC#CNC=O 403.4